# Calculated conformers (gas phase, atoms numbered as in the SMILES, hydrogens last, ±0.1 kcal/mol)

## COC(=O)C/C=N/CC(=O)OC

conformer: shape | relative energy (kcal/mol)
1: C1-O2-C3-O4 0°; O2-C3-C5-C6 175°; C3-C5-C6-N7 -132°; C6-N7-C8-C9 91°; N7-C8-C9-O10 -35° | 0.00
2: C1-O2-C3-O4 0°; O2-C3-C5-C6 -138°; C3-C5-C6-N7 133°; C6-N7-C8-C9 109°; N7-C8-C9-O10 -30° | 0.58
3: C1-O2-C3-O4 0°; O2-C3-C5-C6 -170°; C3-C5-C6-N7 132°; C6-N7-C8-C9 119°; N7-C8-C9-O10 137° | 0.74
4: C1-O2-C3-O4 0°; O2-C3-C5-C6 32°; C3-C5-C6-N7 122°; C6-N7-C8-C9 -92°; N7-C8-C9-O10 37° | 0.92
5: C1-O2-C3-O4 2°; O2-C3-C5-C6 43°; C3-C5-C6-N7 116°; C6-N7-C8-C9 92°; N7-C8-C9-O10 -34° | 1.01

## COC(=O)C/C=N/CC(C)(C)C

1: C1-O2-C3-O4 1°; O2-C3-C5-C6 -179°; C3-C5-C6-N7 -121°; C6-N7-C8-C9 -118°; N7-C8-C9-C10 62° | 0.00
2: C1-O2-C3-O4 0°; O2-C3-C5-C6 -173°; C3-C5-C6-N7 126°; C6-N7-C8-C9 122°; N7-C8-C9-C10 179° | 0.00
3: C1-O2-C3-O4 0°; O2-C3-C5-C6 -168°; C3-C5-C6-N7 126°; C6-N7-C8-C9 123°; N7-C8-C9-C10 62° | 0.02
4: C1-O2-C3-O4 0°; O2-C3-C5-C6 -169°; C3-C5-C6-N7 127°; C6-N7-C8-C9 -125°; N7-C8-C9-C10 -60° | 0.16
5: C1-O2-C3-O4 0°; O2-C3-C5-C6 8°; C3-C5-C6-N7 116°; C6-N7-C8-C9 121°; N7-C8-C9-C10 180° | 0.77

## COC(=O)C/C=N\CC(C)(C)C

1: C1-O2-C3-O4 0°; O2-C3-C5-C6 175°; C3-C5-C6-N7 -180°; C6-N7-C8-C9 -179°; N7-C8-C9-C10 60° | 0.00
2: C1-O2-C3-O4 1°; O2-C3-C5-C6 76°; C3-C5-C6-N7 92°; C6-N7-C8-C9 -169°; N7-C8-C9-C10 -60° | 0.40
3: C1-O2-C3-O4 0°; O2-C3-C5-C6 175°; C3-C5-C6-N7 -179°; C6-N7-C8-C9 122°; N7-C8-C9-C10 179° | 0.50